Calculated bond dissociation enthalpies (gas phase, 298.15 K, machine-learned potential, ±0.02 eV)

COC(=O)C1CCC([SiH3])CC1:

bond: radicals formed; bond dissociation enthalpy (eV)
- C-O: C[O] (methoxy radical) + O=[C]C1CCC([SiH3])CC1; 4.341
- C-H: COC(=O)C1[CH]CC([SiH3])CC1 + [H] (hydrogen atom); 4.325
- C-H: [CH2]OC(=O)C1CCC([SiH3])CC1 + [H] (hydrogen atom); 4.305
- C-H: COC(=O)C1C[CH]C([SiH3])CC1 + [H] (hydrogen atom); 4.246
- C-H: COC(=O)C1CC[C]([SiH3])CC1 + [H] (hydrogen atom); 4.109
- C-C: CO[C]=O + [SiH3]C1CC[CH]CC1; 4.024
- Si-H: COC(=O)C1CCC([SiH2])CC1 + [H] (hydrogen atom); 4.011
- C-H: COC(=O)[C]1CCC([SiH3])CC1 + [H] (hydrogen atom); 3.947
- C-O: [CH3] (methyl radical) + [O]C(=O)C1CCC([SiH3])CC1; 3.783
- C-Si: COC(=O)C1CC[CH]CC1 + [SiH3]; 3.611

COC(=O)C1CCCCC1 (methoxycarbonylcyclohexane):

- C-O: C[O] (methoxy radical) + O=[C]C1CCCCC1; 4.336
- C-H: COC(=O)C1[CH]CCCC1 + [H] (hydrogen atom); 4.323
- C-H: COC(=O)C1CC[CH]CC1 + [H] (hydrogen atom); 4.304
- C-H: [CH2]OC(=O)C1CCCCC1 + [H] (hydrogen atom); 4.301
- C-H: COC(=O)C1C[CH]CCC1 + [H] (hydrogen atom); 4.295
- C-C: CO[C]=O + [CH]1CCCCC1; 4.028
- C-H: COC(=O)[C]1CCCCC1 + [H] (hydrogen atom); 3.947
- C-O: [CH3] (methyl radical) + [O]C(=O)C1CCCCC1; 3.776

COC1CCC(C(=O)O)CC1:

- O-H: COC1CCC(C([O])=O)CC1 + [H] (hydrogen atom); 4.738
- C-O: COC1CCC([C]=O)CC1 + [OH] (hydroxyl radical); 4.726
- C-H: COC1[CH]CC(C(=O)O)CC1 + [H] (hydrogen atom); 4.328
- C-H: COC1C[CH]C(C(=O)O)CC1 + [H] (hydrogen atom); 4.312
- C-H: [CH2]OC1CCC(C(=O)O)CC1 + [H] (hydrogen atom); 4.134
- C-H: CO[C]1CCC(C(=O)O)CC1 + [H] (hydrogen atom); 4.126
- C-C: COC1CC[CH]CC1 + O=[C]O; 3.992
- C-H: COC1CC[C](C(=O)O)CC1 + [H] (hydrogen atom); 3.955
- C-O: C[O] (methoxy radical) + O=C(O)C1CC[CH]CC1; 3.758
- C-O: [CH3] (methyl radical) + [O]C1CCC(C(=O)O)CC1; 3.632

COC1CCC(C(C)(C)C)CC1:

- C-H: [CH2]C(C)(C)C1CCC(OC)CC1 + [H] (hydrogen atom); 4.409
- C-H: COC1[CH]CC(C(C)(C)C)CC1 + [H] (hydrogen atom); 4.318
- C-H: COC1C[CH]C(C(C)(C)C)CC1 + [H] (hydrogen atom); 4.254
- C-H: COC1CC[C](C(C)(C)C)CC1 + [H] (hydrogen atom); 4.227
- C-H: CO[C]1CCC(C(C)(C)C)CC1 + [H] (hydrogen atom); 4.125
- C-H: [CH2]OC1CCC(C(C)(C)C)CC1 + [H] (hydrogen atom); 4.124
- C-O: C[O] (methoxy radical) + CC(C)(C)C1CC[CH]CC1; 3.760
- C-C: COC1CCC([C](C)C)CC1 + [CH3] (methyl radical); 3.713
- C-C: COC1CC[CH]CC1 + C[C](C)C (tert-butyl radical); 3.614
- C-O: [CH3] (methyl radical) + CC(C)(C)C1CCC([O])CC1; 3.611

COC1CCC(C(C)=O)CC1:

- C-H: COC1[CH]CC(C(C)=O)CC1 + [H] (hydrogen atom); 4.337
- C-H: COC1C[CH]C(C(C)=O)CC1 + [H] (hydrogen atom); 4.289
- C-H: [CH2]C(=O)C1CCC(OC)CC1 + [H] (hydrogen atom); 4.168
- C-H: [CH2]OC1CCC(C(C)=O)CC1 + [H] (hydrogen atom); 4.135
- C-H: CO[C]1CCC(C(C)=O)CC1 + [H] (hydrogen atom); 4.128
- C-H: COC1CC[C](C(C)=O)CC1 + [H] (hydrogen atom); 3.842
- C-O: C[O] (methoxy radical) + CC(=O)C1CC[CH]CC1; 3.761
- C-C: COC1CCC([C]=O)CC1 + [CH3] (methyl radical); 3.636
- C-O: [CH3] (methyl radical) + CC(=O)C1CCC([O])CC1; 3.628
- C-C: COC1CC[CH]CC1 + C[C]=O (acetyl radical); 3.577

COC1CCC(NC(C)=O)CC1:

- N-H: COC1CCC([N]C(C)=O)CC1 + [H] (hydrogen atom); 4.667
- C-H: COC1C[CH]C(NC(C)=O)CC1 + [H] (hydrogen atom); 4.336
- C-H: COC1[CH]CC(NC(C)=O)CC1 + [H] (hydrogen atom); 4.327
- C-H: [CH2]C(=O)NC1CCC(OC)CC1 + [H] (hydrogen atom); 4.318
- C-N: COC1CCC([NH])CC1 + C[C]=O (acetyl radical); 4.223
- C-N: COC1CC[CH]CC1 + CC([NH])=O; 4.207
- C-H: [CH2]OC1CCC(NC(C)=O)CC1 + [H] (hydrogen atom); 4.147
- C-H: CO[C]1CCC(NC(C)=O)CC1 + [H] (hydrogen atom); 4.138
- C-H: COC1CC[C](NC(C)=O)CC1 + [H] (hydrogen atom); 4.136
- C-C: COC1CCC(N[C]=O)CC1 + [CH3] (methyl radical); 3.816
- C-O: C[O] (methoxy radical) + CC(=O)NC1CC[CH]CC1; 3.770
- C-O: [CH3] (methyl radical) + CC(=O)NC1CCC([O])CC1; 3.644

COC1CCC(O)CC1:

- O-H: COC1CCC([O])CC1 + [H] (hydrogen atom); 4.585
- C-H: COC1C[CH]C(O)CC1 + [H] (hydrogen atom); 4.324
- C-H: COC1[CH]CC(O)CC1 + [H] (hydrogen atom); 4.309
- C-O: COC1CC[CH]CC1 + [OH] (hydroxyl radical); 4.164
- C-H: CO[C]1CCC(O)CC1 + [H] (hydrogen atom); 4.127
- C-H: [CH2]OC1CCC(O)CC1 + [H] (hydrogen atom); 4.125
- C-H: COC1CC[C](O)CC1 + [H] (hydrogen atom); 4.082
- C-O: C[O] (methoxy radical) + OC1CC[CH]CC1; 3.755
- C-O: [CH3] (methyl radical) + [O]C1CCC(O)CC1; 3.624